# Bonds broken and formed, computed (isolated molecules, 298.15 K, bond dissociation enthalpies in kJ/mol, ±2 kJ/mol)

C=CC(NC(F)F)C(=O)O + O (water) -> OC(F)F + C=CC(N)C(=O)O; broken C-N in C=CC(NC(F)F)C(=O)O 405.7, O-H in O (water) 496.4; formed C-O in OC(F)F 468.1, N-H in C=CC(N)C(=O)O 428.2; ΔH 902.1 - 896.3 = 5.8 kJ/mol

C=CC(NS(C)=O)C(=O)O + O (water) -> CS(=O)NO + C=CCC(=O)O; broken N-C in C=CC(NS(C)=O)C(=O)O 239.3, O-H in O (water) 496.4; formed N-O in CS(=O)NO 226.3, C-H in C=CCC(=O)O 340.9; ΔH 735.7 - 567.2 = 168.5 kJ/mol

C=CCC(N)C(=O)O + O (water) -> NO (hydroxylamine) + C=CCCC(=O)O; broken N-C in C=CCC(N)C(=O)O 342.0, O-H in O (water) 496.4; formed N-O in NO (hydroxylamine) 265.9, C-H in C=CCCC(=O)O 395.3; ΔH 838.4 - 661.2 = 177.2 kJ/mol